Tautomeric equilibria (computed, isolated molecules, 298.15 K, from a machine-learned potential, ±2 kJ/mol)

tautomer A: tautomer B; ΔH (A to B) (kJ/mol); ΔG (A to B) (kJ/mol)
COCC1N=C(O)C1CC(=O)O: COCC1NC(=O)C1CC(=O)O; -64.0; -67.5
COCC1NC(O)=C1C=C(O)O: COCC1NC(=O)C1CC(=O)O; -200.6; -203.4
COCC1NC(O)=C1CC(=O)O: COCC1NC(=O)C1CC(=O)O; -112.2; -114.5
COCC1N=C(O)C1C=C(O)O: COCC1NC(=O)C1CC(=O)O; -177.6; -179.6
COCC1NC(O)C1=N: COCC1NC(=O)C1N; -93.7; -95.0
COCC1=C(N)C(O)N1: COCC1NC(=O)C1N; -126.0; -122.6
COCC1N=C(O)C1N: COCC1NC(=O)C1N; -69.1; -67.5
COCC1NC(O)=C1N: COCC1NC(=O)C1N; -125.7; -122.8
COc1ccc(C2CC(O)=N2)cc1: COc1ccc(C2CC(=O)N2)cc1; -66.0; -66.6
COc1ccc(C2C=C(O)N2)cc1: COc1ccc(C2CC(=O)N2)cc1; -132.8; -132.9
COc1ccc(C2NC(O)=C2S(C)=O)cc1: COc1ccc(C2NC(=O)C2S(C)=O)cc1; -108.4; -109.6
COc1ccc(C2N=C(O)C2S(C)=O)cc1: COc1ccc(C2NC(=O)C2S(C)=O)cc1; -69.6; -69.0